Geometry (calculated, isolated molecules, Å, at the energy minimum)

24
C10H11BrO2
C -1.550 -2.889 -0.223
C -0.590 -3.202 -1.361
H -2.452 -3.497 -0.314
H -1.045 -2.972 -2.325
C 1.279 3.586 0.655
C 1.456 0.806 0.499
C -1.023 0.676 0.087
Br 4.259 0.727 0.929
H -0.829 3.298 0.297
C 0.227 1.445 0.343
H -2.414 -1.134 -1.154
O -0.811 -0.645 0.050
H 0.323 -2.615 -1.273
C 2.514 2.963 0.809
H 1.526 -0.269 0.440
C -1.983 -1.443 -0.201
H -0.316 -4.255 -1.362
H 1.214 4.662 0.718
H 3.408 3.541 0.988
C 2.585 1.578 0.728
H -1.096 -3.136 0.737
H -2.712 -1.243 0.582
O -2.105 1.186 -0.070
C 0.137 2.832 0.421

Structure: CCCOC(=O)c1cccc(Br)c1

39
C15H20O2S2
C 1.087 1.851 1.425
C 1.573 -2.507 -1.194
C 0.185 -3.695 0.891
H -1.726 -2.668 2.606
S -0.704 2.412 -2.819
H -0.151 3.728 -0.201
C -1.595 1.210 -0.070
H -3.023 2.756 -2.559
O -2.532 1.448 -1.104
C 1.385 -4.244 0.444
H 1.766 -5.136 0.922
C -2.219 2.592 -1.846
C 0.373 -1.939 -0.772
H 0.195 2.250 1.914
H -1.558 2.088 0.587
H 1.308 1.649 -1.898
H 1.671 0.170 0.231
C 2.083 -3.656 -0.599
C -0.184 0.878 -0.571
C 0.399 2.026 -1.425
H 3.014 -4.081 -0.947
C 1.700 2.922 0.535
H 1.200 4.000 -1.280
H 1.936 3.817 1.112
C -0.326 -2.550 0.285
H -0.344 -4.170 1.703
H -2.532 -3.617 1.331
C 0.744 0.602 0.616
H 1.780 1.573 2.221
H 0.288 -0.152 1.259
C -2.258 -2.612 1.655
H -1.972 0.360 0.492
H -3.154 -2.013 1.775
O -1.483 -1.954 0.669
H 2.099 -2.032 -2.011
H 2.643 2.550 0.121
C 0.753 3.269 -0.607
S -0.289 -0.589 -1.703
H -2.134 3.463 -1.188

Structure: COc1ccccc1S[C@@]12CCCC[C@@H]1SCOC2

39
C15H20O2S2
H -3.762 1.889 -0.642
C 1.113 3.196 -0.348
C 1.808 -1.085 -0.370
C -1.641 -3.578 0.536
H 0.132 -2.826 1.503
H -3.797 0.430 -1.658
C 2.300 1.190 0.541
H 1.857 3.338 -1.138
H 1.099 2.540 1.712
C 1.183 0.241 0.065
C 0.493 0.884 -1.144
H 2.995 1.273 -0.304
C -0.008 2.296 -0.857
H 2.500 -0.872 -1.197
C 3.627 -1.065 1.092
H 4.283 -0.850 0.241
S 0.011 -0.009 1.463
O 2.497 -1.770 0.656
H -0.444 2.715 -1.766
H -3.491 -3.985 -0.472
H 1.222 0.918 -1.963
H -0.801 2.239 -0.111
H -4.059 -1.630 -0.813
C -2.813 -3.222 -0.115
O -2.533 0.441 -0.009
C -3.749 0.803 -0.633
H 4.150 -1.690 1.810
H 0.720 4.183 -0.100
C 1.798 2.588 0.874
C -0.788 -2.579 0.991
H -4.607 0.433 -0.071
C -2.279 -0.882 0.143
H 1.040 -1.765 -0.732
H -0.328 0.245 -1.473
C -3.138 -1.883 -0.311
C -1.082 -1.230 0.796
H 2.642 3.203 1.187
H -1.393 -4.618 0.693
S 3.242 0.497 1.925

Structure: COc1ccccc1S[C@@]12CCCC[C@H]1SCOC2